Geometry of C(=N/OCC[C@@H]1C[C@@H]2c3nncnc3[C@H]12)/n1cncn1, C12H13N7O, calculated (gas phase, Å, at the energy minimum)

Rotational constants (GHz): 0.561, 0.286, 0.219

33
C(=N/OCC[C@@H]1C[C@@H]2c3nncnc3[C@H]12)/n1cncn1
C 1.271 -2.246 -0.367
N 0.967 -1.418 -1.288
O 1.636 -0.209 -1.161
C 1.199 0.697 -2.176
C -0.003 1.523 -1.759
C -1.343 0.811 -1.757
C -2.574 1.685 -1.397
C -2.986 0.699 -0.274
C -2.312 0.981 1.048
N -2.474 1.660 2.156
N -1.438 1.516 3.023
C -0.399 0.752 2.701
N -0.174 0.043 1.560
C -1.193 0.200 0.751
C -1.702 -0.191 -0.613
N 2.137 -2.082 0.708
C 2.831 -1.020 1.199
N 3.443 -1.354 2.309
C 3.083 -2.661 2.476
N 2.297 -3.150 1.546
H 0.813 -3.221 -0.404
H 1.003 0.130 -3.087
H 2.056 1.348 -2.341
H 0.195 1.965 -0.779
H -0.077 2.358 -2.463
H -1.491 0.313 -2.716
H -3.306 1.755 -2.197
H -2.343 2.690 -1.045
H -3.997 0.306 -0.266
H 0.370 0.694 3.459
H -1.743 -1.245 -0.864
H 2.840 -0.066 0.714
H 3.414 -3.261 3.305